Enthalpies of isomers (calculated, gas phase, 298.15 K)

C16H26N2O3S3 (±1.4 kJ/mol)

isomer: ΔH relative to the lowest isomer listed (kJ/mol)
O=C(N[C@@]12CCCOCC[C@@]1(S)CCSC2)[C@@]12CCS[C@H]1NCO2: 0
O=C(N[C@@]12CCCOCC[C@]1(S)CCSC2)[C@@]12CCS[C@H]1NCO2: 1
O=C(N[C@@]12CCCOCC[C@@]1(S)CCSC2)[C@]12CCS[C@@H]1NCO2: 2
O=C(N[C@@]12CCCOCC[C@]1(S)CCSC2)[C@]12CCS[C@@H]1NCO2: 11

C8H12N2O (±0.9 kJ/mol)

C[C@@H](O)[C@H](N)c1ccccn1: 0
C[C@@H](O)[C@@H](N)c1ccccn1: 5

C13H14N2O (±3 kJ/mol)

CC(C)c1ccc2ccc(C(N)=O)cc2n1: 0
CC(C)/C=N/C(=O)Cc1ccc(C#N)cc1: 140
CCn1ccc(CC(=O)c2ccccc2)n1: 148
NCc1ccccc1OCc1ccccn1: 158

C6H12BNO3 (±0.9 kJ/mol)

CC(C)[C@@H]1C(=O)N[C@H]1B(O)O: 0
CC(C)[C@@H]1C(=O)N[C@@H]1B(O)O: 9